Geometry (calculated, gas phase, Å, at the energy minimum)

**NCC/C=C\C(=O)Cc1ccccc1, C12H15NO**

29
C12H15NO
H 1.41 -0.40 -1.37
H -2.18 1.18 1.88
C 0.18 -0.04 2.27
C 2.51 -1.44 0.00
H 1.27 -1.78 2.50
C -2.20 -0.26 -0.35
H -1.67 -0.71 -3.66
H 3.45 -1.28 -0.53
N 1.42 -1.33 -0.96
H 2.53 -2.47 0.37
H -2.72 -1.82 -1.72
C -0.04 1.32 1.70
H -0.64 -0.45 2.84
H -0.49 2.55 -1.14
H 2.40 0.56 0.84
C -1.02 1.00 -2.53
C -2.23 -0.86 -1.60
H 0.53 -1.44 -0.51
H -1.57 2.68 1.14
C -0.98 1.60 -1.27
C 1.27 -0.79 2.06
C -1.57 0.98 -0.17
H -2.66 -0.75 0.50
H -0.56 1.49 -3.37
C 2.44 -0.47 1.20
O 0.85 2.14 1.57
C -1.44 1.60 1.20
C -1.64 -0.23 -2.69
H 3.36 -0.58 1.79

Rotational constants (GHz): 0.914, 0.577, 0.448

**C=CCCc1cc(S(=O)(=O)C/C=N\O)nc(O)c1/C=C(/C)Br, C14H17BrN2O4S**

39
C14H17BrN2O4S
C -0.81 0.82 -0.84
C 1.02 -0.40 0.10
H -2.39 -1.05 -2.02
H 3.41 1.64 0.19
H 2.56 -1.96 0.21
S -0.68 3.52 -1.20
H -2.61 -2.69 -1.50
H 0.88 -2.64 -1.65
C -1.18 -1.61 -0.32
C 0.01 1.92 -0.85
C 1.69 -1.56 0.71
C 1.77 0.79 -0.04
H 1.41 -4.12 2.65
H -1.83 0.91 -1.17
H 2.90 -3.61 1.84
Br -0.04 -1.46 2.95
H -1.37 -2.50 -3.72
O -2.00 3.31 -1.74
H 0.12 4.13 0.92
H -2.94 3.61 1.07
C -0.92 -2.40 -2.74
H 0.95 -3.06 -3.44
N 1.29 1.93 -0.48
O 0.27 4.33 -1.89
H -0.62 -2.47 0.03
H -0.29 1.38 2.73
C 0.37 -2.71 -2.60
H -1.18 5.19 0.31
C -1.84 -1.92 -1.66
C 1.39 -2.13 1.88
C -1.89 3.39 1.22
O 3.06 0.76 0.35
N -1.67 2.43 2.03
O -0.30 2.17 2.18
C 2.09 -3.29 2.50
C -0.29 -0.39 -0.36
H 2.51 -3.01 3.47
H -1.97 -1.42 0.42
C -0.86 4.16 0.46

Rotational constants (GHz): 0.305, 0.163, 0.139

**C=CCCc1cc(S(=O)(=O)C/C=N\O)nc(O)c1/C=C(\C)Br, C14H17BrN2O4S**

39
C14H17BrN2O4S
C 0.82 1.93 -0.97
H 0.37 2.77 -0.43
O -4.03 -1.75 -0.33
C -2.88 -0.23 3.07
O -3.98 0.62 0.43
C 0.56 2.10 -2.47
H 0.88 3.10 -2.77
H 0.33 -3.52 0.38
C -3.47 -1.26 2.17
O 0.96 -2.83 0.16
H -2.93 -2.21 2.21
H 1.24 -0.61 -4.55
H 2.75 -1.32 -1.30
C -1.15 0.60 -0.22
H 3.46 1.93 1.13
H 2.04 0.97 1.60
C 3.10 0.92 1.35
C 0.26 -1.69 0.04
C -1.71 -0.60 0.13
H 1.89 1.97 -0.79
C 0.67 0.11 -3.98
C 0.96 -0.52 -0.31
C 1.28 1.08 -3.29
C 2.42 -0.63 -0.53
C 0.23 0.65 -0.46
H -1.78 1.48 -0.30
H 3.65 0.57 2.22
O -1.21 -1.59 3.60
H -4.53 -1.41 2.38
N -1.81 -0.34 3.76
H -3.37 0.73 3.15
H 2.36 1.13 -3.28
S -3.45 -0.71 0.47
H -0.45 -1.53 4.19
N -1.04 -1.75 0.26
Br 5.16 -0.22 -0.24
H -0.52 2.04 -2.67
H -0.41 0.03 -4.01
C 3.33 0.02 0.20

Rotational constants (GHz): 0.346, 0.116, 0.101

**O=C(C[C@H]1CCc2onnc2C1)[C@@H]1O[C@@H]1C(=O)O, C11H12N2O5**

30
C11H12N2O5
O -0.10 -3.70 0.01
C 0.55 3.27 -0.85
C 0.53 -1.54 1.14
H 0.12 -1.30 -0.92
N -0.95 4.75 -0.19
O 0.53 -0.93 2.19
H -1.23 0.70 -0.58
C 0.84 -0.93 -0.19
O -3.27 -3.03 1.53
O 0.31 4.58 -0.89
H 0.81 0.88 -2.30
H 1.81 -1.35 -0.49
O -2.20 -1.74 0.03
H -3.97 -2.38 1.36
N -1.34 3.62 0.20
C 1.49 1.12 -1.48
H 2.43 0.60 -1.69
C -0.44 2.64 -0.19
C -1.07 -3.60 1.04
H -0.82 0.99 1.10
H 1.54 0.90 0.65
C 0.28 -3.03 1.20
H 1.93 3.02 -2.45
H 0.97 -3.57 1.84
C 1.75 2.63 -1.45
C -0.50 1.18 0.08
H -1.31 -4.53 1.55
C 0.89 0.59 -0.17
H 2.62 2.86 -0.84
C -2.22 -2.68 0.78

Rotational constants (GHz): 0.889, 0.215, 0.190